## Conformers of O=C(Cc1ccncc1)O/N=C/c1ccco1, calculated (gas phase, atoms numbered as in the SMILES, hydrogens last, from a machine-learned potential, ±0.4 kJ/mol)

conformer: shape | energy above the lowest (kJ/mol)
- 1: O1-C2-C3-C4 103°; C2-C3-C4-C5 116°; O1-C2-O10-N11 179°; C2-O10-N11-C12 172°; N11-C12-C13-C14 -180° | 0.00
- 2: O1-C2-C3-C4 101°; C2-C3-C4-C5 114°; O1-C2-O10-N11 179°; C2-O10-N11-C12 174°; N11-C12-C13-C14 -179° | 0.00
- 3: O1-C2-C3-C4 106°; C2-C3-C4-C5 128°; O1-C2-O10-N11 178°; C2-O10-N11-C12 171°; N11-C12-C13-C14 -1° | 2.83
- 4: O1-C2-C3-C4 102°; C2-C3-C4-C5 -62°; O1-C2-O10-N11 177°; C2-O10-N11-C12 169°; N11-C12-C13-C14 -6° | 3.08
- 5: O1-C2-C3-C4 81°; C2-C3-C4-C5 -65°; O1-C2-O10-N11 -1°; C2-O10-N11-C12 -180°; N11-C12-C13-C14 0° | 3.18